Addition of methanol to the carbonyl group with CO by substituent (computed, isolated molecules, 298.15 K, machine-learned potential, ±0.5 kcal/mol):

substituent	molecule	product	reaction enthalpy (kcal/mol)
acetamido	CC(=O)NCC(=O)CC#N	COC(O)(CC#N)CNC(C)=O	-14.5
methoxycarbonyl	COC(=O)CC(=O)CC#N	COC(=O)CC(O)(CC#N)OC	-14.3
aminomethyl	N#CCC(=O)CCN	COC(O)(CC#N)CCN	-14.0
trifluoromethyl	N#CCC(=O)CC(F)(F)F	COC(O)(CC#N)CC(F)(F)F	-12.7
hydroxy	N#CCC(=O)CO	COC(O)(CO)CC#N	-12.2